## Calculated enthalpies of isomers (gas phase, 298.15 K)

### C8H11NO3 (±0.2 kcal/mol)

isomer,enthalpy above the lowest of these (kcal/mol)
N[C@@](O)(Cc1ccco1)[C@@H]1CO1,0.8
N[C@@](O)(Cc1ccco1)[C@H]1CO1,0.0

### CBrN3O (±0.3 kcal/mol)

isomer,enthalpy above the lowest of these (kcal/mol)
Brc1nnon1,10.8
Brc1nnno1,0.0

### C13H14O2 (±0.2 kcal/mol)

isomer,enthalpy above the lowest of these (kcal/mol)
CC(=O)O[C@@H]1C[C@H]1/C=C\c1ccccc1,0.6
CC(=O)O[C@@H]1C[C@@H]1/C=C/c1ccccc1,0.0
CC(=O)O[C@@H]1C[C@H]1/C=C/c1ccccc1,0.3
CC(=O)O[C@@H]1C[C@@H]1/C=C\c1ccccc1,0.3

### C8H15N (±0.4 kcal/mol)

isomer,enthalpy above the lowest of these (kcal/mol)
C=C[C@@H]1CN[C@@H](CC)C1,0.0
C1CNC[C@@H]2CC[C@@H]2C1,5.1

### C14H15N5OS (±0.3 kcal/mol)

isomer,enthalpy above the lowest of these (kcal/mol)
COc1cnc2cn(/C(=C\c3nnns3)C(C)C)cc2c1,0.0
COc1cnc2cn(/C(=C/c3nnns3)C(C)C)cc2c1,3.5

### C6H7NS2 (±0.19 kcal/mol)

isomer,enthalpy above the lowest of these (kcal/mol)
C=C[C@@H](C#N)S/C=C/S,1.1
C=C[C@@H](C#N)S/C=C\S,0.0